Bond dissociation enthalpy by substituent (calculated, isolated molecules, 298.15 K, machine-learned potential, ±0.03 eV):

substituent: molecule | product | bond dissociation enthalpy (eV)
cyclopropyl: COC(=O)CNS(=O)(=O)c1cccc(C2CC2)c1 | COC(=O)CNS(=O)(=O)c1[c]ccc(C2CC2)c1 + [H] | 4.896
H: COC(=O)CNS(=O)(=O)c1ccccc1 | COC(=O)CNS(=O)(=O)c1[c]cccc1 + [H] | 4.960
chloro: COC(=O)CNS(=O)(=O)c1cccc(Cl)c1 | COC(=O)CNS(=O)(=O)c1[c]ccc(Cl)c1 + [H] | 4.962
ethynyl: C#Cc1cccc(S(=O)(=O)NCC(=O)OC)c1 | C#Cc1cc[c]c(S(=O)(=O)NCC(=O)OC)c1 + [H] | 4.965
formyl: COC(=O)CNS(=O)(=O)c1cccc(C=O)c1 | COC(=O)CNS(=O)(=O)c1[c]ccc(C=O)c1 + [H] | 4.971
carboxy: COC(=O)CNS(=O)(=O)c1cccc(C(=O)O)c1 | COC(=O)CNS(=O)(=O)c1[c]ccc(C(=O)O)c1 + [H] | 4.986
carbamoyl: COC(=O)CNS(=O)(=O)c1cccc(C(N)=O)c1 | COC(=O)CNS(=O)(=O)c1[c]ccc(C(N)=O)c1 + [H] | 4.988
mercapto: COC(=O)CNS(=O)(=O)c1cccc(S)c1 | COC(=O)CNS(=O)(=O)c1[c]ccc(S)c1 + [H] | 4.993
bromo: COC(=O)CNS(=O)(=O)c1cccc(Br)c1 | COC(=O)CNS(=O)(=O)c1[c]ccc(Br)c1 + [H] | 5.007
fluoro: COC(=O)CNS(=O)(=O)c1cccc(F)c1 | COC(=O)CNS(=O)(=O)c1[c]ccc(F)c1 + [H] | 5.018
methoxy: COC(=O)CNS(=O)(=O)c1cccc(OC)c1 | COC(=O)CNS(=O)(=O)c1[c]ccc(OC)c1 + [H] | 5.021
hydroxy: COC(=O)CNS(=O)(=O)c1cccc(O)c1 | COC(=O)CNS(=O)(=O)c1[c]ccc(O)c1 + [H] | 5.022

cyclopropyl: O=C(NCC(F)(F)F)c1cccc(C2CC2)c1 | O=[C]c1cccc(C2CC2)c1 + [NH]CC(F)(F)F | 4.198
tert-butyl: CC(C)(C)c1cccc(C(=O)NCC(F)(F)F)c1 | CC(C)(C)c1cccc([C]=O)c1 + [NH]CC(F)(F)F | 4.201
vinyl: C=Cc1cccc(C(=O)NCC(F)(F)F)c1 | C=Cc1cccc([C]=O)c1 + [NH]CC(F)(F)F | 4.201
methylthio: CSc1cccc(C(=O)NCC(F)(F)F)c1 | CSc1cccc([C]=O)c1 + [NH]CC(F)(F)F | 4.205
methoxy: COc1cccc(C(=O)NCC(F)(F)F)c1 | COc1cccc([C]=O)c1 + [NH]CC(F)(F)F | 4.206
bromo: O=C(NCC(F)(F)F)c1cccc(Br)c1 | O=[C]c1cccc(Br)c1 + [NH]CC(F)(F)F | 4.207
aminomethyl: NCc1cccc(C(=O)NCC(F)(F)F)c1 | NCc1cccc([C]=O)c1 + [NH]CC(F)(F)F | 4.208
fluoro: O=C(NCC(F)(F)F)c1cccc(F)c1 | O=[C]c1cccc(F)c1 + [NH]CC(F)(F)F | 4.209
ethynyl: C#Cc1cccc(C(=O)NCC(F)(F)F)c1 | C#Cc1cccc([C]=O)c1 + [NH]CC(F)(F)F | 4.210
trifluoromethyl: O=C(NCC(F)(F)F)c1cccc(C(F)(F)F)c1 | O=[C]c1cccc(C(F)(F)F)c1 + [NH]CC(F)(F)F | 4.219
carboxy: O=C(O)c1cccc(C(=O)NCC(F)(F)F)c1 | O=[C]c1cccc(C(=O)O)c1 + [NH]CC(F)(F)F | 4.228
acetamido: CC(=O)Nc1cccc(C(=O)NCC(F)(F)F)c1 | CC(=O)Nc1cccc([C]=O)c1 + [NH]CC(F)(F)F | 4.233

H: CSC(=O)Cc1ccc(C)cc1 | C[S] + Cc1ccc(C[C]=O)cc1 | 3.271
bromo: Cc1ccc(CC(=O)SCBr)cc1 | Cc1ccc(C[C]=O)cc1 + [S]CBr | 3.278
ethynyl: C#CCSC(=O)Cc1ccc(C)cc1 | C#CC[S] + Cc1ccc(C[C]=O)cc1 | 3.308
aminomethyl: Cc1ccc(CC(=O)SCCN)cc1 | Cc1ccc(C[C]=O)cc1 + NCC[S] | 3.315
acetyl: CC(=O)CSC(=O)Cc1ccc(C)cc1 | CC(=O)C[S] + Cc1ccc(C[C]=O)cc1 | 3.321
methoxycarbonyl: COC(=O)CSC(=O)Cc1ccc(C)cc1 | COC(=O)C[S] + Cc1ccc(C[C]=O)cc1 | 3.330